**Geometry, calculated (gas phase, Å, at the energy minimum)**

**O=Cc1c[nH]c2cc(-c3ccccc3)ccc12, C15H11NO**

Rotational constants (GHz): 1.470, 0.225, 0.199

28
O=Cc1c[nH]c2cc(-c3ccccc3)ccc12
C -0.10 -0.83 0.66
H 3.75 -2.70 -1.98
C -3.36 0.50 1.52
C 1.76 -0.18 -0.86
H -2.17 2.30 -0.49
H -4.01 -1.00 3.02
C 4.30 -0.63 -1.96
H 0.07 1.83 -1.44
C 0.42 0.05 -0.28
H -5.31 1.17 2.16
O -4.53 2.41 0.78
H -1.81 -2.09 2.58
C 3.89 0.66 -1.64
H 4.55 1.50 -1.81
C -3.29 -0.61 2.32
C -2.12 0.56 0.78
H 0.48 -1.68 1.00
C -1.36 -0.56 1.17
C -4.48 1.42 1.49
H 5.28 -0.80 -2.38
C 2.18 -1.47 -1.19
H 1.51 -2.31 -1.04
C -0.34 1.18 -0.69
H 2.33 1.89 -0.84
C 3.44 -1.70 -1.73
C -1.60 1.44 -0.17
N -2.10 -1.25 2.12
C 2.63 0.88 -1.10

**C[C@@H](CC#N)S(C)(=O)=O, C5H9NO2S**

Rotational constants (GHz): 2.200, 1.105, 1.017

18
C[C@@H](CC#N)S(C)(=O)=O
H 1.93 1.73 0.26
S -0.35 -1.11 0.94
H 0.86 -1.41 -1.64
H 0.91 1.35 1.65
C 0.94 -0.17 0.11
H -2.06 0.38 0.23
C 0.91 -0.36 -1.39
N -0.95 2.71 -0.50
O -0.41 -0.64 2.30
H -2.62 -1.25 0.70
C -0.09 2.10 -0.02
H 1.82 -0.66 0.53
H -1.84 -1.02 -0.88
H 1.82 0.06 -1.83
C 0.98 1.30 0.56
O -0.07 -2.49 0.67
C -1.87 -0.69 0.15
H 0.06 0.16 -1.84

**NC(=O)CNC(=O)[C@@H](C=O)CC=O, C7H10N2O4**

Rotational constants (GHz): 1.239, 0.555, 0.459

23
NC(=O)CNC(=O)[C@@H](C=O)CC=O
H 0.36 -1.52 -1.34
C -1.04 0.24 -0.03
H 1.61 3.80 -0.40
N 2.09 2.93 -0.50
O 1.92 0.67 -0.40
H 2.81 2.86 -1.20
O -1.36 0.94 -0.98
H -0.33 2.73 0.50
C 0.34 1.96 0.88
H 0.73 2.29 1.84
H 0.05 0.03 1.65
H -0.41 -3.01 -0.83
C -0.10 -2.01 -0.48
H 1.87 -2.70 0.22
H -1.57 -1.56 1.02
C 0.96 -2.20 0.56
C 1.51 1.77 -0.09
C -1.33 -1.25 -0.00
H -3.36 -0.81 -0.77
O -2.65 -2.51 -1.56
C -2.55 -1.54 -0.85
N -0.38 0.73 1.06
O 0.85 -1.86 1.72

**N#C[C@@H](CN)c1ccncc1, C8H9N3**

Rotational constants (GHz): 1.994, 0.777, 0.697

20
N#C[C@@H](CN)c1ccncc1
N -2.24 -1.05 -2.26
C -0.40 0.19 0.42
C 0.37 1.54 2.25
H -0.88 1.35 -1.33
C -1.58 -1.11 -1.31
H -1.13 -1.81 0.60
H 1.29 -1.94 0.27
C 0.65 -1.87 -0.61
C -0.67 -1.18 -0.16
H 1.64 -0.27 -1.41
N 0.27 2.67 1.55
H 0.16 -0.59 2.36
H 0.72 1.63 3.27
C -0.51 1.36 -0.31
H 0.84 -1.17 -2.52
H 0.42 -2.88 -0.92
C -0.17 2.57 0.30
C 0.06 0.29 1.74
H -0.25 3.49 -0.26
N 1.39 -1.21 -1.67

**NC[C@@H]1CC[C@H](C=O)C1, C7H13NO**

Rotational constants (GHz): 2.159, 1.551, 1.240

22
NC[C@@H]1CC[C@H](C=O)C1
H -1.95 -1.55 -0.22
C 0.07 1.00 -0.94
C -1.01 0.99 1.38
H 0.40 1.24 2.85
C -1.08 0.46 -0.05
H -0.50 -1.48 0.77
O 2.20 -1.44 0.36
H 0.47 -0.22 2.15
H 0.64 1.78 -0.42
H -1.82 0.54 1.97
N 0.31 0.76 1.96
H -2.04 0.78 -0.46
H 2.68 0.45 -0.10
C -0.06 -1.37 -1.33
C 2.02 -0.42 -0.26
H -0.34 1.43 -1.85
C -0.97 -1.08 -0.13
H 0.42 -2.34 -1.26
H -1.18 2.07 1.37
H -0.63 -1.32 -2.26
H 1.45 -0.06 -2.24
C 0.93 -0.22 -1.29

**NC(=O)c1ccc(C=O)o1, C6H5NO3**

Rotational constants (GHz): 2.997, 0.882, 0.681

15
NC(=O)c1ccc(C=O)o1
C -0.05 0.70 0.37
C 0.86 1.81 0.73
H 2.45 0.79 -0.11
H -2.03 1.27 1.05
O 0.44 2.79 1.31
C -1.73 -0.70 0.00
C -0.57 -1.22 -0.50
O 0.47 -0.37 -0.28
O 0.78 -2.83 -1.58
H -2.70 -1.17 -0.04
H 2.81 2.34 0.59
C -0.31 -2.48 -1.18
H -1.20 -3.11 -1.32
N 2.16 1.62 0.38
C -1.39 0.56 0.56